Acidities, computed (gas phase, 298.15 K, ±2 kJ/mol):

COc1cccc(S(=O)(=O)NCC(F)(F)F)c1

ion formed                          atom  deprotonation enthalpy (kJ/mol)
COc1cccc(S(=O)(=O)[N-]CC(F)(F)F)c1  N     1391.1

CN(C)c1c(OCC=NO)oc(C(F)(F)F)c1C(F)(F)F

ion formed                                 atom  deprotonation enthalpy (kJ/mol)
CN(C)c1c(OCC=N[O-])oc(C(F)(F)F)c1C(F)(F)F  O     1432.9

CC(=O)CCC(C)c1ccccc1

ion formed                 atom  deprotonation enthalpy (kJ/mol)
CC(=O)[CH-]CC(C)c1ccccc1   C     1516.2
[CH2-]C(=O)CCC(C)c1ccccc1  C     1523.3

CCc1ccc(C(=O)O)[nH]1

ion formed               atom  deprotonation enthalpy (kJ/mol)
CCc1ccc(C(=O)O)[n-]1     N     1419.7
CCc1ccc(C(=O)[O-])[nH]1  O     1427.4

NCCC=CC(=O)CC1CC1

ion formed             atom  deprotonation enthalpy (kJ/mol)
NCCC=CC(=O)[CH-]C1CC1  C     1500.3
[NH-]CCC=CC(=O)CC1CC1  N     1615.0

O=C(COC(F)(F)F)OO

ion formed             atom  deprotonation enthalpy (kJ/mol)
O=C(COC(F)(F)F)O[O-]   O     1422.2
O=C([CH-]OC(F)(F)F)OO  C     1447.4